Calculated acidities (gas phase, 298.15 K, ±0.5 kcal/mol)

**CNC(=O)C(CCl)S(C)(=O)=O**

ion formed: atom, deprotonation enthalpy (kcal/mol)
C[N-]C(=O)C(CCl)S(C)(=O)=O: N, 343.7
[CH2-]S(=O)(=O)C(CCl)C(=O)NC: C, 351.6

**CN(C)c1nc(C(N)=O)c[nH]1**

CN(C)c1nc(C(N)=O)c[n-]1: N, 337.1
CN(C)c1nc(C([NH-])=O)c[nH]1: N, 368.5

**CS(=O)CS(=O)(=O)O**

CS(=O)CS(=O)(=O)[O-]: O, 312.0
CS(=O)[CH-]S(=O)(=O)O: C, 338.3

**CC(=O)NC1CCC(=O)C(NC(C)=O)C1**

CC(=O)[N-]C1CCC(=O)C(NC(C)=O)C1: N, 347.0
CC(=O)[N-]C1CC(NC(C)=O)CCC1=O: N, 348.8
CC(=O)N[C-]1CC(NC(C)=O)CCC1=O: C, 350.6
CC(=O)NC1C[CH-]C(=O)C(NC(C)=O)C1: C, 351.3
[CH2-]C(=O)NC1CC(NC(C)=O)CCC1=O: C, 363.8
[CH2-]C(=O)NC1CCC(=O)C(NC(C)=O)C1: C, 369.9